Geometry and vibrations, calculated (gas phase, Å, at the energy minimum)

**C#Cc1n[nH]nc1Sc1cnoc1P(C)C, C9H9N4OPS**

Vibrational wavenumbers, cm⁻¹: 23, 30, 50, 60, 115, 121, 133, 164, 188, 199, 210, 229, 259, 269, 283, 344, 380, 450, 455, 476, 525, 540, 586, 616, 635, 642, 677, 684, 686, 705, 725, 737, 837, 890, 895, 900, 930, 940, 978, 994, 1055, 1121, 1156, 1182, 1194, 1250, 1310, 1318, 1332, 1345, 1419, 1463, 1464, 1470, 1474, 1476, 1483, 1515, 1578, 2184, 3036, 3039, 3126, 3129, 3137, 3138, 3251, 3458, 3674
Zero-point energy: 457 kJ/mol
Entropy at 298.15 K (vibrations below 60 cm^-1 counted as 60): 537.5 J/(mol K)
Rotational constants (GHz): 0.616, 0.393, 0.349

25
C9H9N4OPS
C -2.857 0.622 0.541
C -2.140 1.016 -0.345
C -1.257 1.475 -1.356
N -1.544 1.367 -2.660
N -0.497 1.912 -3.244
N 0.472 2.352 -2.457
C 0.013 2.087 -1.235
S 0.955 2.546 0.164
C 0.538 1.250 1.262
C -0.077 1.383 2.536
N -0.270 0.227 3.107
O 0.210 -0.720 2.200
C 0.703 -0.097 1.109
P 1.370 -1.072 -0.278
C 2.350 -2.286 0.693
C -0.118 -2.095 -0.627
H -3.487 0.277 1.323
H -0.428 1.975 -4.243
H -0.384 2.284 3.041
H 2.705 -3.055 0.008
H 3.217 -1.790 1.125
H 1.765 -2.749 1.485
H -0.523 -2.549 0.276
H 0.171 -2.878 -1.328
H -0.884 -1.481 -1.097

**CP(C)c1c(CS)cc(/C=N/O)nc1O, C9H13N2O2PS**

Vibrational wavenumbers, cm⁻¹: 37, 51, 67, 84, 104, 112, 152, 172, 184, 192, 215, 222, 246, 266, 292, 305, 322, 329, 381, 393, 429, 470, 524, 545, 567, 618, 652, 682, 691, 728, 730, 766, 787, 799, 836, 894, 896, 922, 965, 976, 984, 1006, 1015, 1053, 1102, 1181, 1206, 1244, 1268, 1276, 1314, 1322, 1327, 1367, 1417, 1448, 1463, 1468, 1476, 1478, 1488, 1518, 1591, 1638, 1681, 2676, 3038, 3041, 3082, 3121, 3123, 3142, 3147, 3150, 3150, 3208, 3778, 3838
Zero-point energy: 559 kJ/mol
Entropy at 298.15 K (vibrations below 60 cm^-1 counted as 60): 548.2 J/(mol K)
Rotational constants (GHz): 0.681, 0.297, 0.225

28
C9H13N2O2PS
C -0.097 1.067 -3.130
P -0.868 -0.342 -2.241
C 0.078 -1.753 -2.932
C -0.142 -0.165 -0.564
C -0.987 -0.118 0.557
C -2.481 -0.219 0.431
S -3.266 1.350 -0.049
C -0.440 0.040 1.828
C 0.935 0.150 1.963
C 1.599 0.323 3.259
N 0.909 0.377 4.331
O 1.738 0.544 5.438
N 1.765 0.104 0.912
C 1.231 -0.049 -0.288
O 2.116 -0.094 -1.311
H -0.475 1.999 -2.712
H -0.410 1.015 -4.173
H 0.988 1.057 -3.075
H 1.154 -1.607 -2.881
H -0.194 -2.660 -2.394
H -0.224 -1.878 -3.972
H -2.913 -0.472 1.397
H -2.774 -0.977 -0.289
H -2.954 1.248 -1.349
H -1.068 0.081 2.706
H 2.681 0.404 3.271
H 1.114 0.574 6.167
H 2.983 0.002 -0.901

**NC[C@H](CCF)C(F)(F)F, C5H9F4N**

Vibrational wavenumbers, cm⁻¹: 55, 62, 116, 134, 190, 226, 274, 282, 308, 353, 407, 476, 533, 575, 628, 680, 770, 848, 894, 903, 950, 1006, 1065, 1080, 1126, 1141, 1165, 1185, 1233, 1247, 1281, 1296, 1336, 1367, 1388, 1419, 1438, 1439, 1481, 1522, 1541, 1666, 3025, 3069, 3076, 3079, 3093, 3121, 3136, 3517, 3601
Zero-point energy: 394 kJ/mol
Entropy at 298.15 K (vibrations below 60 cm^-1 counted as 60): 421.3 J/(mol K)
Rotational constants (GHz): 1.808, 0.903, 0.754

19
C5H9F4N
N 0.845 1.268 -1.223
C 0.879 -0.174 -0.993
C 0.251 -0.559 0.349
C -1.092 0.119 0.616
C -2.077 -0.113 -0.501
F -2.231 -1.483 -0.715
C 1.201 -0.298 1.494
F 2.368 -0.936 1.329
F 0.697 -0.706 2.664
F 1.494 1.008 1.632
H 1.477 1.745 -0.595
H 1.159 1.472 -2.162
H 1.881 -0.609 -1.045
H 0.290 -0.651 -1.775
H 0.108 -1.641 0.346
H -0.952 1.196 0.713
H -1.508 -0.256 1.549
H -1.735 0.329 -1.434
H -3.056 0.289 -0.249

**C[C@H](OC(=O)c1nnns1)[C@H]1CC[C@H]2CC[C@@H]3CCCC[C@@H]3[C@@H]2S1, C17H25N3O2S2**

Vibrational wavenumbers, cm⁻¹: 12, 14, 27, 40, 58, 65, 90, 111, 141, 168, 178, 202, 215, 233, 241, 252, 260, 279, 310, 323, 346, 356, 368, 385, 400, 412, 421, 447, 466, 487, 507, 530, 533, 600, 607, 633, 659, 665, 732, 748, 758, 770, 777, 812, 828, 852, 858, 869, 872, 883, 904, 918, 928, 935, 953, 968, 987, 995, 1035, 1044, 1048, 1057, 1062, 1075, 1080, 1091, 1107, 1115, 1118, 1130, 1154, 1160, 1167, 1180, 1185, 1209, 1222, 1227, 1236, 1256, 1274, 1278, 1283, 1286, 1294, 1301, 1318, 1326, 1331, 1342, 1350, 1366, 1372, 1378, 1380, 1386, 1389, 1390, 1393, 1399, 1404, 1411, 1415, 1418, 1476, 1484, 1487, 1489, 1491, 1496, 1499, 1500, 1504, 1505, 1512, 1810, 2994, 2998, 3006, 3008, 3010, 3016, 3020, 3024, 3028, 3034, 3040, 3040, 3047, 3051, 3061, 3064, 3068, 3074, 3077, 3081, 3088, 3089, 3112, 3132, 3147
Zero-point energy: 1085 kJ/mol
Entropy at 298.15 K (vibrations below 60 cm^-1 counted as 60): 645.1 J/(mol K)
Rotational constants (GHz): 0.576, 0.086, 0.083

49
C17H25N3O2S2
C 2.289 2.611 -1.634
C 0.907 2.004 -1.712
O 0.226 2.593 -2.861
C 0.341 1.941 -4.022
O 0.933 0.918 -4.211
C -0.403 2.692 -5.077
N -0.503 2.279 -6.314
N -1.229 3.147 -7.055
N -1.670 4.180 -6.433
S -1.209 4.161 -4.829
C 0.019 2.296 -0.506
C -1.441 1.891 -0.702
C -1.640 0.388 -0.859
C -1.196 -0.426 0.354
C -1.454 -1.913 0.113
C -0.979 -2.780 1.271
C 0.503 -2.546 1.562
C 1.025 -3.423 2.702
C 0.488 -2.995 4.064
C 0.787 -1.523 4.322
C 0.227 -0.640 3.211
C 0.785 -1.061 1.848
C 0.285 -0.217 0.667
S 0.693 1.528 0.993
H 2.820 2.211 -0.774
H 2.216 3.694 -1.529
H 2.852 2.377 -2.535
H 0.970 0.934 -1.896
H 0.068 3.369 -0.300
H -1.839 2.409 -1.575
H -2.002 2.241 0.166
H -1.102 0.025 -1.742
H -2.697 0.188 -1.046
H -1.778 -0.097 1.222
H -2.520 -2.067 -0.072
H -0.930 -2.212 -0.801
H -1.581 -2.564 2.156
H -1.135 -3.836 1.039
H 1.052 -2.814 0.652
H 0.773 -4.467 2.503
H 2.117 -3.358 2.721
H -0.592 -3.160 4.110
H 0.930 -3.614 4.846
H 1.871 -1.383 4.374
H 0.381 -1.214 5.286
H 0.473 0.404 3.405
H -0.864 -0.705 3.212
H 1.873 -0.935 1.897
H 0.859 -0.530 -0.212

**CC(=O)C[C@H]1COC(=O)[C@H]1C(F)F, C8H10F2O3**

Vibrational wavenumbers, cm⁻¹: 56, 65, 79, 99, 130, 132, 166, 192, 219, 283, 312, 354, 412, 474, 494, 538, 563, 650, 672, 709, 762, 835, 842, 869, 918, 967, 997, 1021, 1066, 1079, 1096, 1111, 1155, 1190, 1201, 1207, 1236, 1251, 1260, 1319, 1347, 1371, 1391, 1403, 1410, 1414, 1441, 1471, 1476, 1487, 1532, 1778, 1847, 3026, 3044, 3068, 3078, 3100, 3115, 3116, 3123, 3139, 3166
Zero-point energy: 469 kJ/mol
Entropy at 298.15 K (vibrations below 60 cm^-1 counted as 60): 467.6 J/(mol K)
Rotational constants (GHz): 1.350, 0.583, 0.517

23
C8H10F2O3
C 0.500 3.112 -0.608
C -0.208 1.992 0.101
O -0.511 2.052 1.272
C -0.529 0.765 -0.732
C -0.894 -0.433 0.122
C -1.364 -1.641 -0.685
O -1.140 -2.785 0.157
C -0.211 -2.510 1.094
O 0.219 -3.329 1.851
C 0.197 -1.041 1.009
C 1.617 -0.993 0.494
F 2.079 0.286 0.470
F 1.673 -1.454 -0.789
H 0.008 3.340 -1.554
H 0.532 3.993 0.024
H 1.516 2.789 -0.838
H 0.302 0.553 -1.405
H -1.379 1.031 -1.370
H -1.697 -0.133 0.795
H -2.424 -1.612 -0.920
H -0.787 -1.772 -1.600
H 0.206 -0.616 2.010
H 2.296 -1.592 1.098

**CC(=O)C[C@H]1COC(=O)[C@@H]1C(F)F, C8H10F2O3**

Vibrational wavenumbers, cm⁻¹: 32, 46, 64, 85, 101, 119, 155, 171, 203, 283, 294, 348, 413, 470, 508, 550, 554, 616, 670, 705, 752, 818, 842, 898, 940, 974, 993, 1001, 1065, 1086, 1115, 1134, 1144, 1186, 1202, 1208, 1229, 1235, 1285, 1300, 1364, 1369, 1386, 1403, 1406, 1422, 1439, 1460, 1475, 1486, 1532, 1773, 1845, 3021, 3046, 3047, 3048, 3076, 3091, 3116, 3129, 3167, 3180
Zero-point energy: 467 kJ/mol
Entropy at 298.15 K (vibrations below 60 cm^-1 counted as 60): 478.5 J/(mol K)
Rotational constants (GHz): 1.165, 0.537, 0.413

23
C8H10F2O3
C -2.579 2.201 -0.865
C -1.427 1.699 -0.037
O -0.992 2.322 0.908
C -0.829 0.371 -0.449
C 0.407 -0.007 0.345
C 0.151 -0.233 1.837
O 1.138 -1.187 2.275
C 1.650 -1.857 1.228
O 2.469 -2.723 1.330
C 1.018 -1.345 -0.057
C 2.030 -1.313 -1.174
F 2.945 -0.337 -0.953
F 1.406 -1.012 -2.348
H -2.985 3.105 -0.424
H -3.354 1.438 -0.939
H -2.233 2.409 -1.878
H -1.605 -0.394 -0.340
H -0.599 0.411 -1.516
H 1.160 0.773 0.240
H 0.268 0.663 2.433
H -0.838 -0.662 2.014
H 0.243 -2.064 -0.340
H 2.559 -2.256 -1.289